# Bond strengths, computed (isolated molecules, 298.15 K, machine-learned potential, ±1.9 kJ/mol)

## NC(=O)CC(N)CCO

bond: radicals formed, bond dissociation enthalpy (kJ/mol)
C-C: [CH2]C(N)=O + N[CH]CCO, 346.3
C-C: N[CH]CC(N)=O + [CH2]CO, 355.8
C-N: NC(=O)C[CH]CCO + [NH2], 363.2
C-C: N[C]=O + [CH2]C(N)CCO, 372.8
C-C: [CH2]C(N)CC(N)=O + [CH2]O, 372.9
C-H: N[C](CCO)CC(N)=O + [H], 381.2
C-H: NC(=O)CC(N)C[CH]O + [H], 384.7
C-H: NC(=O)[CH]C(N)CCO + [H], 398.2
C-O: [CH2]CC(N)CC(N)=O + [OH], 399.8
C-N: [NH2] + NC(C[C]=O)CCO, 415.8
C-H: NC(=O)CC(N)[CH]CO + [H], 418.7
N-H: [NH]C(CCO)CC(N)=O + [H], 421.5
O-H: NC(=O)CC(N)CC[O] + [H], 445.4
N-H: [NH]C(=O)CC(N)CCO + [H], 470.9

## NC(CBr)CBr

C-Br: [CH2]C(N)CBr + [Br], 301.2
C-C: N[CH]CBr + [CH2]Br, 325.9
C-N: [NH2] + BrC[CH]CBr, 349.3
C-H: N[C](CBr)CBr + [H], 357.5
C-H: NC([CH]Br)CBr + [H], 416.9
N-H: [NH]C(CBr)CBr + [H], 428.3

## NC(CBr)CC1CC1

C-Br: [CH2]C(N)CC1CC1 + [Br], 304.3
C-C: N[CH]CBr + [CH2]C1CC1, 312.6
C-N: [NH2] + BrC[CH]CC1CC1, 349.0
C-H: N[C](CBr)CC1CC1 + [H], 350.4
C-C: N[CH]CC1CC1 + [CH2]Br, 350.9
C-H: NC([CH]C1CC1)CBr + [H], 403.8
C-C: [CH2]C(N)CBr + [CH]1CC1, 415.4
C-H: NC([CH]Br)CC1CC1 + [H], 415.6
N-H: [NH]C(CBr)CC1CC1 + [H], 423.7
C-H: NC(CBr)C[C]1CC1 + [H], 443.3
C-H: NC(CBr)CC1[CH]C1 + [H], 455.1

## NC(CBr)C[N+](=O)[O-]

C-N: [CH2]C(N)CBr + O=[N+][O-], 257.4
C-Br: [CH2]C(N)C[N+](=O)[O-] + [Br], 301.9
C-C: N[CH]CBr + [CH2][N+](=O)[O-], 324.3
C-C: N[CH]C[N+](=O)[O-] + [CH2]Br, 335.0
C-N: [NH2] + O=[N+]([O-])C[CH]CBr, 356.3
C-H: N[C](CBr)C[N+](=O)[O-] + [H], 357.0
C-H: NC([CH][N+](=O)[O-])CBr + [H], 410.1
C-H: NC([CH]Br)C[N+](=O)[O-] + [H], 416.6
N-H: [NH]C(CBr)C[N+](=O)[O-] + [H], 428.4

## NC(CC=O)CC=O

C-C: N[CH]CC=O + [CH2]C=O, 316.9
C-C: [CH2]C(N)CC=O + [CH]=O, 351.2
C-N: [NH2] + O=CC[CH]CC=O, 363.4
C-H: NC(C[C]=O)CC=O + [H], 375.7
C-H: NC([CH]C=O)CC=O + [H], 382.4
C-H: N[C](CC=O)CC=O + [H], 383.0
N-H: [NH]C(CC=O)CC=O + [H], 422.4

## NC(CCl)CC1CC1

C-C: N[CH]CCl + [CH2]C1CC1, 326.7
C-C: N[CH]CC1CC1 + [CH2]Cl, 347.0
C-N: [NH2] + ClC[CH]CC1CC1, 359.5
C-Cl: [CH2]C(N)CC1CC1 + [Cl], 362.8
C-H: N[C](CCl)CC1CC1 + [H], 370.9
C-H: NC([CH]C1CC1)CCl + [H], 406.0
C-H: NC([CH]Cl)CC1CC1 + [H], 412.9
C-C: [CH2]C(N)CCl + [CH]1CC1, 414.5
N-H: [NH]C(CCl)CC1CC1 + [H], 425.3
C-H: NC(CCl)C[C]1CC1 + [H], 444.1
C-H: NC(CCl)CC1[CH]C1 + [H], 456.8